Bond lengths and angles, calculated (gas phase, atoms numbered as in the SMILES, hydrogens last)

O=C[C@]1(Cl)CC[C@H](Br)SC[C@@H]1C#Cc1ccc2cc(Br)ccc2c1

| bond | length (Å) |
| --- | --- |
| O1=C2 | 1.203 |
| C2-C3 | 1.524 |
| C3-Cl4 | 1.802 |
| C3-C5 | 1.536 |
| C5-C6 | 1.535 |
| C6-C7 | 1.520 |
| C7-Br8 | 1.974 |
| C7-S9 | 1.786 |
| S9-C10 | 1.804 |
| C10-C11 | 1.542 |
| C11-C12 | 1.464 |
| C12#C13 | 1.208 |
| C13-C14 | 1.429 |
| C14:C15 | 1.421 |
| C15:C16 | 1.368 |
| C16:C17 | 1.418 |
| C17:C18 | 1.416 |
| C18:C19 | 1.368 |
| C19-Br20 | 1.888 |
| C19:C21 | 1.411 |
| C21:C22 | 1.370 |
| C22:C23 | 1.417 |
| C23:C24 | 1.413 |
| C11-C3 | 1.540 |
| C24:C14 | 1.379 |
| C23:C17 | 1.418 |
| C2-H25 | 1.103 |
| C5-H26 | 1.091 |
| C5-H27 | 1.091 |
| C6-H28 | 1.090 |
| C6-H29 | 1.090 |
| C7-H30 | 1.086 |
| C10-H31 | 1.087 |
| C10-H32 | 1.089 |
| C11-H33 | 1.093 |
| C15-H34 | 1.080 |
| C16-H35 | 1.082 |
| C18-H36 | 1.081 |
| C21-H37 | 1.080 |
| C22-H38 | 1.082 |
| C24-H39 | 1.082 |

| angle | value (degrees) |
| --- | --- |
| O1-C2-C3 | 123.5 |
| C2-C3-Cl4 | 105.0 |
| C2-C3-C5 | 108.0 |
| C2-C3-C11 | 113.4 |
| Cl4-C3-C5 | 106.7 |
| Cl4-C3-C11 | 107.3 |
| C5-C3-C11 | 115.7 |
| C3-C5-C6 | 114.5 |
| C5-C6-C7 | 114.4 |
| C6-C7-Br8 | 107.3 |
| C6-C7-S9 | 115.9 |
| Br8-C7-S9 | 112.6 |
| C7-S9-C10 | 102.7 |
| S9-C10-C11 | 113.2 |

CS/C=C/C=C/C=C\[N+](=O)[O-]

| bond | length (Å) |
| --- | --- |
| C1-S2 | 1.801 |
| S2-C3 | 1.735 |
| C3=C4 | 1.347 |
| C4-C5 | 1.437 |
| C5=C6 | 1.353 |
| C6-C7 | 1.439 |
| C7=C8 | 1.344 |
| C8-N9 | 1.444 |
| N9=O10 | 1.227 |
| N9-O11 | 1.226 |
| C1-H12 | 1.086 |
| C1-H13 | 1.087 |
| C1-H14 | 1.087 |
| C3-H15 | 1.085 |
| C4-H16 | 1.084 |
| C5-H17 | 1.086 |
| C6-H18 | 1.078 |
| C7-H19 | 1.085 |
| C8-H20 | 1.076 |

| angle | value (degrees) |
| --- | --- |
| C1-S2-C3 | 99.9 |
| S2-C3-C4 | 123.7 |
| C3-C4-C5 | 122.1 |
| C4-C5-C6 | 123.7 |
| C5-C6-C7 | 120.4 |
| C6-C7-C8 | 130.7 |
| C7-C8-N9 | 125.4 |
| C8-N9-O10 | 115.6 |
| C8-N9-O11 | 119.9 |
| O10-N9-O11 | 124.4 |

CS/C=C/C=C\C=C/[N+](=O)[O-]

| bond | length (Å) |
| --- | --- |
| C1-S2 | 1.802 |
| S2-C3 | 1.736 |
| C3=C4 | 1.347 |
| C4-C5 | 1.441 |
| C5=C6 | 1.356 |
| C6-C7 | 1.441 |
| C7=C8 | 1.344 |
| C8-N9 | 1.446 |
| N9=O10 | 1.225 |
| N9-O11 | 1.227 |
| C1-H12 | 1.086 |
| C1-H13 | 1.087 |
| C1-H14 | 1.087 |
| C3-H15 | 1.085 |
| C4-H16 | 1.083 |
| C5-H17 | 1.084 |
| C6-H18 | 1.077 |
| C7-H19 | 1.083 |
| C8-H20 | 1.076 |

| angle | value (degrees) |
| --- | --- |
| C1-S2-C3 | 99.9 |
| S2-C3-C4 | 123.5 |
| C3-C4-C5 | 121.4 |
| C4-C5-C6 | 127.6 |
| C5-C6-C7 | 123.2 |
| C6-C7-C8 | 130.2 |
| C7-C8-N9 | 125.9 |
| C8-N9-O10 | 120.1 |
| C8-N9-O11 | 115.4 |
| O10-N9-O11 | 124.5 |